Conformers (computed, gas phase, atoms numbered as in the SMILES, hydrogens last, ±0.1 kcal/mol)

CP(C)[C@H](CC1CCCCC1)O/N=C\c1nnns1

{"conformer": "1", "shape": "C1-P2-C4-C5 -173°; P2-C4-C5-C6 -175°; C4-C5-C6-C7 177°; P2-C4-O12-N13 68°; C4-O12-N13-C14 179°; C5 on C6 equatorial", "relative_energy_kcal_per_mol": 0.00}
{"conformer": "2", "shape": "C1-P2-C4-C5 158°; P2-C4-C5-C6 53°; C4-C5-C6-C7 59°; P2-C4-O12-N13 72°; C4-O12-N13-C14 -177°; C5 on C6 equatorial", "relative_energy_kcal_per_mol": 0.72}
{"conformer": "3", "shape": "C1-P2-C4-C5 -60°; P2-C4-C5-C6 179°; C4-C5-C6-C7 174°; P2-C4-O12-N13 -121°; C4-O12-N13-C14 -179°; C5 on C6 equatorial", "relative_energy_kcal_per_mol": 1.16}
{"conformer": "4", "shape": "C1-P2-C4-C5 36°; P2-C4-C5-C6 156°; C4-C5-C6-C7 -70°; P2-C4-O12-N13 -81°; C4-O12-N13-C14 176°; C5 on C6 equatorial", "relative_energy_kcal_per_mol": 1.80}
{"conformer": "5", "shape": "C1-P2-C4-C5 37°; P2-C4-C5-C6 156°; C4-C5-C6-C7 -71°; P2-C4-O12-N13 -83°; C4-O12-N13-C14 175°; C5 on C6 equatorial", "relative_energy_kcal_per_mol": 1.80}

CCNc1cccc(C(C)=O)c1

{"conformer": "1", "shape": "C1-C2-N3-C4 -174°; C2-N3-C4-C5 165°; C7-C8-C9-C10 1°", "relative_energy_kcal_per_mol": 0.00}
{"conformer": "2", "shape": "C1-C2-N3-C4 173°; C2-N3-C4-C5 18°; C7-C8-C9-C10 3°", "relative_energy_kcal_per_mol": 0.20}
{"conformer": "3", "shape": "C1-C2-N3-C4 -66°; C2-N3-C4-C5 162°; C7-C8-C9-C10 4°", "relative_energy_kcal_per_mol": 0.42}
{"conformer": "4", "shape": "C1-C2-N3-C4 -65°; C2-N3-C4-C5 -23°; C7-C8-C9-C10 -4°", "relative_energy_kcal_per_mol": 0.68}
{"conformer": "5", "shape": "C1-C2-N3-C4 -173°; C2-N3-C4-C5 -17°; C7-C8-C9-C10 -180°", "relative_energy_kcal_per_mol": 0.78}

CC(C)C[C@]12C[C@@H]1CO[C@@H](Br)C2

{"conformer": "1", "shape": "C1-C2-C4-C5 63°; C2-C4-C5-C6 -94°", "relative_energy_kcal_per_mol": 0.00}
{"conformer": "2", "shape": "C1-C2-C4-C5 178°; C2-C4-C5-C6 -75°", "relative_energy_kcal_per_mol": 0.17}
{"conformer": "3", "shape": "C1-C2-C4-C5 -59°; C2-C4-C5-C6 -83°", "relative_energy_kcal_per_mol": 1.80}

COc1nnoc1N(C(=O)N[C@H]1CSCO1)[C@H]1CO[C@H](C(N)=O)C1

{"conformer": "1", "shape": "C1-O2-C3-N4 -4°; O6-C7-N8-C9 112°; C7-N8-C9-O10 170°; N8-C9-N11-C12 168°; C9-N11-C12-C13 168°", "relative_energy_kcal_per_mol": 0.00}
{"conformer": "2", "shape": "C1-O2-C3-N4 2°; O6-C7-N8-C9 -83°; C7-N8-C9-O10 -165°; N8-C9-N11-C12 172°; C9-N11-C12-C13 76°", "relative_energy_kcal_per_mol": 1.68}
{"conformer": "3", "shape": "C1-O2-C3-N4 65°; O6-C7-N8-C9 -128°; C7-N8-C9-O10 5°; N8-C9-N11-C12 -172°; C9-N11-C12-C13 84°; hydrogen bond N11-H···O19 1.89 Å", "relative_energy_kcal_per_mol": 1.97}
{"conformer": "4", "shape": "C1-O2-C3-N4 -28°; O6-C7-N8-C9 -63°; C7-N8-C9-O10 170°; N8-C9-N11-C12 -40°; C9-N11-C12-C13 -159°", "relative_energy_kcal_per_mol": 3.79}
{"conformer": "5", "shape": "C1-O2-C3-N4 -1°; O6-C7-N8-C9 124°; C7-N8-C9-O10 -162°; N8-C9-N11-C12 175°; C9-N11-C12-C13 77°", "relative_energy_kcal_per_mol": 4.01}

COc1nnoc1N(C(=O)N[C@H]1CSCO1)[C@H]1CO[C@@H](C(N)=O)C1

{"conformer": "1", "shape": "C1-O2-C3-N4 -4°; O6-C7-N8-C9 -69°; C7-N8-C9-O10 163°; N8-C9-N11-C12 163°; C9-N11-C12-C13 162°", "relative_energy_kcal_per_mol": 0.00}
{"conformer": "2", "shape": "C1-O2-C3-N4 -5°; O6-C7-N8-C9 95°; C7-N8-C9-O10 171°; N8-C9-N11-C12 166°; C9-N11-C12-C13 154°", "relative_energy_kcal_per_mol": 1.92}
{"conformer": "3", "shape": "C1-O2-C3-N4 3°; O6-C7-N8-C9 -62°; C7-N8-C9-O10 -165°; N8-C9-N11-C12 172°; C9-N11-C12-C13 157°", "relative_energy_kcal_per_mol": 2.29}
{"conformer": "4", "shape": "C1-O2-C3-N4 -65°; O6-C7-N8-C9 132°; C7-N8-C9-O10 -9°; N8-C9-N11-C12 -176°; C9-N11-C12-C13 83°; hydrogen bond N11-H···O19 1.85 Å", "relative_energy_kcal_per_mol": 2.58}
{"conformer": "5", "shape": "C1-O2-C3-N4 5°; O6-C7-N8-C9 -55°; C7-N8-C9-O10 -168°; N8-C9-N11-C12 172°; C9-N11-C12-C13 76°", "relative_energy_kcal_per_mol": 2.84}

COc1nnoc1N(C(=O)N[C@H]1CSCO1)[C@@H]1CO[C@@H](C(N)=O)C1

{"conformer": "1", "shape": "C1-O2-C3-N4 19°; O6-C7-N8-C9 75°; C7-N8-C9-O10 153°; N8-C9-N11-C12 172°; C9-N11-C12-C13 151°", "relative_energy_kcal_per_mol": 0.00}
{"conformer": "2", "shape": "C1-O2-C3-N4 21°; O6-C7-N8-C9 -116°; C7-N8-C9-O10 -153°; N8-C9-N11-C12 177°; C9-N11-C12-C13 73°", "relative_energy_kcal_per_mol": 1.57}
{"conformer": "3", "shape": "C1-O2-C3-N4 -64°; O6-C7-N8-C9 133°; C7-N8-C9-O10 -14°; N8-C9-N11-C12 159°; C9-N11-C12-C13 149°; hydrogen bond N11-H···O19 1.85 Å", "relative_energy_kcal_per_mol": 1.80}
{"conformer": "4", "shape": "C1-O2-C3-N4 64°; O6-C7-N8-C9 -131°; C7-N8-C9-O10 8°; N8-C9-N11-C12 -171°; C9-N11-C12-C13 72°; hydrogen bond N11-H···O19 1.88 Å", "relative_energy_kcal_per_mol": 1.97}